Computed reaction thermochemistry (isolated molecules, 298.15 K, from a machine-learned potential, ±0.03 eV)

reaction	type	heat of reaction (eV)	Gibbs energy of reaction (eV)
NC(=O)C1CCOC1=O + methane (C) → CC1CCOC1=O + formamide (NC=O)	exchange of groups with methane	0.419	0.303
C[Si](C)(C)C(O)Cc1ccccc1 + methane (C) → ethylbenzene (CCc1ccccc1) + C[Si](C)(C)CO	exchange of groups with methane	0.315	0.176
c1ccc(C2COC(C3CC3)C2)cc1 + hydrogen ([H][H]) → CCCC1CC(c2ccccc2)CO1	opening of the three-membered ring with hydrogen	-1.571	-1.240